# Geometry (calculated, gas phase, Å, at the energy minimum)

## NC[C@@H](C=O)[C@@H]1CO1, C5H9NO2

17
NC[C@@H](C=O)[C@@H]1CO1 C5H9NO2
H -2.06 1.20 -2.28
C 1.36 -0.08 0.70
H 0.50 -1.17 -0.95
H 1.89 -0.98 1.05
N 0.94 0.80 1.79
H -1.34 -0.47 -2.49
O -0.67 -1.67 1.80
O 0.05 1.07 -2.05
H 0.53 0.25 2.53
C 0.16 -0.50 -0.14
H 2.05 0.47 0.06
H -0.76 1.49 -0.14
H 1.73 1.29 2.17
H -1.76 -1.57 0.12
C -1.26 0.51 -2.04
C -0.84 -1.31 0.66
C -0.51 0.67 -0.80

Rotational constants (GHz): 3.235, 1.504, 1.156

## NC[C@@H](C=O)[C@H]1CO1, C5H9NO2

17
NC[C@@H](C=O)[C@H]1CO1 C5H9NO2
H -0.10 -0.54 -2.22
C -0.55 1.66 -0.61
H -0.32 2.52 0.04
H 0.45 -1.62 -0.93
H -0.65 -0.17 1.58
C 1.53 -0.26 1.81
H 1.30 0.68 -0.63
O -1.40 1.74 -1.46
C 0.29 0.14 1.14
H 1.48 -0.85 2.72
H -2.21 -0.47 -1.18
H -1.81 -2.04 -1.15
O 1.04 1.07 1.93
N -1.57 -1.13 -0.77
C 0.27 0.42 -0.34
H 2.43 -0.36 1.22
C -0.20 -0.78 -1.15

Rotational constants (GHz): 3.214, 1.513, 1.162

## C=CCC=C=CCc1cccs1, C11H12S

24
C=CCC=C=CCc1cccs1 C11H12S
H -1.24 -3.39 -1.13
C 1.63 3.40 -0.04
H -2.02 -4.96 0.52
C 3.39 1.94 0.38
C -1.02 -2.58 -0.44
H -0.95 1.62 0.75
S 2.03 0.90 0.29
C -1.29 -3.03 0.96
C -1.79 -4.23 1.28
H 1.15 4.34 -0.22
C -0.81 0.98 -1.27
H -2.93 -1.50 -0.81
C 0.96 2.21 -0.01
C -0.52 1.98 -0.18
C -1.35 -0.19 -1.05
H -0.52 1.25 -2.28
H 3.74 4.06 0.20
H -0.98 2.93 -0.42
C -1.86 -1.37 -0.79
H -1.07 -2.32 1.75
C 3.03 3.25 0.19
H 0.03 -2.32 -0.55
H -1.97 -4.51 2.31
H 4.37 1.54 0.57

Rotational constants (GHz): 1.716, 0.353, 0.309